Calculated reaction enthalpies from bond strengths (gas phase, 298.15 K, bond dissociation enthalpies in kJ/mol, ±3 kJ/mol)

COC=CC(=O)OCc1ccccc1 + methane, C → COC=CC(=O)OC + toluene, Cc1ccccc1; broken O-C in COC=CC(=O)OCc1ccccc1 319, C-H in methane, C 438; formed O-C in COC=CC(=O)OC 366, C-H in toluene, Cc1ccccc1 375; ΔH 757 - 741 = 16 kJ/mol